Tautomers (calculated, gas phase, 298.15 K, machine-learned potential, ±0.03 eV)

tautomer A	tautomer B	ΔH (A to B) (eV)	ΔG (A to B) (eV)
N#CCC1=C(O)OCC1Oc1ccccc1	N#CCC1C(=O)OCC1Oc1ccccc1	-0.884	-0.852